Calculated vibrations (isolated molecules, harmonic):

COC(=O)/C(=C\C1CC1)C1CC1, C10H14O2:

Frequencies (harmonic, cm-1): 26, 60, 67, 106, 133, 145, 156, 172, 237, 289, 315, 366, 418, 450, 479, 551, 630, 778, 784, 806, 827, 838, 841, 876, 887, 915, 941, 956, 981, 1038, 1049, 1053, 1070, 1077, 1083, 1135, 1151, 1165, 1185, 1202, 1209, 1210, 1218, 1229, 1232, 1278, 1338, 1414, 1420, 1472, 1475, 1477, 1495, 1508, 1511, 1516, 1692, 1765, 3063, 3130, 3144, 3145, 3145, 3149, 3151, 3164, 3175, 3231, 3233, 3241, 3244, 3254
Zero-point energy: 6.023 eV
Entropy at 298.15 K (vibrations below 60 cm^-1 counted as 60): 467.2 J/(mol K)
Rotational constants (GHz): 1.155, 0.677, 0.456

COC(=O)/C(=C/C=O)C1CC1, C8H10O3:

Frequencies (harmonic, cm-1): 39, 62, 86, 124, 133, 160, 175, 229, 253, 294, 349, 385, 428, 488, 553, 745, 765, 785, 825, 834, 903, 920, 951, 1004, 1025, 1063, 1079, 1094, 1120, 1125, 1160, 1186, 1204, 1222, 1229, 1285, 1339, 1407, 1442, 1474, 1480, 1497, 1508, 1517, 1667, 1733, 1776, 3007, 3067, 3147, 3150, 3153, 3163, 3184, 3205, 3235, 3249
Zero-point energy: 4.568 eV
Entropy at 298.15 K (vibrations below 60 cm^-1 counted as 60): 446.8 J/(mol K)
Rotational constants (GHz): 1.371, 0.823, 0.541

COC(=O)/C(=C/c1ccc(C#N)cc1)C1CC1, C14H13NO2:

Frequencies (harmonic, cm-1): 32, 38, 49, 77, 95, 117, 139, 149, 159, 180, 209, 230, 263, 319, 349, 377, 410, 455, 484, 490, 543, 554, 571, 652, 712, 718, 756, 770, 790, 814, 834, 852, 854, 862, 926, 945, 953, 982, 992, 1016, 1040, 1061, 1085, 1092, 1127, 1131, 1139, 1185, 1198, 1202, 1220, 1223, 1226, 1237, 1302, 1313, 1334, 1351, 1432, 1445, 1472, 1478, 1496, 1508, 1515, 1545, 1600, 1656, 1684, 1772, 2280, 3066, 3145, 3148, 3149, 3154, 3162, 3180, 3188, 3203, 3211, 3221, 3232, 3246
Zero-point energy: 6.470 eV
Entropy at 298.15 K (vibrations below 60 cm^-1 counted as 60): 534.0 J/(mol K)
Rotational constants (GHz): 1.308, 0.207, 0.188

COC(=O)/C(=C\c1ccc(C#N)cc1)C1CC1, C14H13NO2:

Frequencies (harmonic, cm-1): 32, 38, 47, 64, 85, 115, 130, 154, 166, 185, 200, 246, 270, 288, 348, 374, 410, 439, 472, 510, 546, 556, 574, 652, 676, 725, 747, 775, 808, 833, 837, 843, 855, 860, 880, 925, 934, 980, 995, 1000, 1039, 1056, 1066, 1089, 1130, 1132, 1183, 1196, 1199, 1208, 1216, 1223, 1228, 1244, 1268, 1314, 1342, 1397, 1412, 1441, 1473, 1479, 1496, 1504, 1512, 1546, 1600, 1657, 1682, 1774, 2279, 3064, 3146, 3147, 3147, 3157, 3171, 3184, 3186, 3188, 3208, 3210, 3236, 3258
Zero-point energy: 6.463 eV
Entropy at 298.15 K (vibrations below 60 cm^-1 counted as 60): 536.5 J/(mol K)
Rotational constants (GHz): 1.112, 0.242, 0.217